Computed bond strengths of C#CC1CC(Br)OC1=O (isolated molecules, 298.15 K, machine-learned potential, ±2 kJ/mol)

bond: radicals formed | bond dissociation enthalpy (kJ/mol)
C-H: [C]#CC1CC(Br)OC1=O + [H] | 561.1
C-C: [C]#C + O=C1[CH]CC(Br)O1 | 490.1
C-H: C#CC1[CH]C(Br)OC1=O + [H] | 415.3
C-H: C#CC1C[C](Br)OC1=O + [H] | 412.7
C-H: C#C[C]1CC(Br)OC1=O + [H] | 352.3
C-Br: C#CC1C[CH]OC1=O + [Br] | 287.5